# Bonds broken and formed, calculated (gas phase, 298.15 K, bond dissociation enthalpies in kcal/mol, machine-learned potential, ±0.5 kcal/mol)

NC(B(O)O)C(=O)O + water (O) → hydroxylamine (NO) + O=C(O)CB(O)O: ΔH 40.7 kcal/mol
  broken: N-C in NC(B(O)O)C(=O)O 82.2, O-H in water (O) 118.6
  formed: N-O in hydroxylamine (NO) 63.6, C-H in O=C(O)CB(O)O 96.5

N#CCC(=O)C=[N+]=[N-] + water (O) → [N-]=[N+]=CO + N#CCC=O: ΔH 35.6 kcal/mol
  broken: C-C in N#CCC(=O)C=[N+]=[N-] 92.3, O-H in water (O) 118.6
  formed: C-O in [N-]=[N+]=CO 84.5, C-H in N#CCC=O 90.8

2-trifluoromethoxypyridine (FC(F)(F)Oc1ccccn1) + hydrogen peroxide (OO) → OC(F)(F)F + 2-hydroperoxypyridine (OOc1ccccn1): ΔH -9.3 kcal/mol
  broken: C-O in 2-trifluoromethoxypyridine (FC(F)(F)Oc1ccccn1) 87.0, O-O in hydrogen peroxide (OO) 50.1
  formed: C-O in OC(F)(F)F 114.6, O-O in 2-hydroperoxypyridine (OOc1ccccn1) 31.8